Bonds broken and formed (computed, isolated molecules, 298.15 K, bond dissociation enthalpies in kJ/mol, from a machine-learned potential, ±1.8 kJ/mol):

CC#CCC=N + methane (C) -> CCC=N + propyne (C#CC); broken C-C in CC#CCC=N 477.1, C-H in methane (C) 438.0; formed C-C in CCC=N 330.7, C-H in propyne (C#CC) 558.1; ΔH 915.1 - 888.8 = 26.3 kJ/mol

CN(C)C=CCN + hydrogen ([H][H]) -> dimethylamine (CNC) + C=CCN; broken N-C in CN(C)C=CCN 399.6, H-H in hydrogen ([H][H]) 435.4; formed N-H in dimethylamine (CNC) 392.6, C-H in C=CCN 465.9; ΔH 835.0 - 858.5 = -23.5 kJ/mol